# Calculated enthalpies of isomers (isolated molecules, 298.15 K)

## C11H14ClNO (±1 kJ/mol)

isomer	relative enthalpy (kJ/mol)
CO/C(CCc1ccccc1)=N/CCl	0
CO/C(CCc1ccccc1)=N\CCl	21

## C4H6F3N (±1.5 kJ/mol)

isomer	relative enthalpy (kJ/mol)
N/C=C\CC(F)(F)F	0
C/C(=C/N)C(F)(F)F	3
NC/C=C/C(F)(F)F	34

## C7H11NO2 (±0.8 kJ/mol)

isomer	relative enthalpy (kJ/mol)
C=C(CO/C=C\N)C(C)=O	0
C=C(CO/C=C/N)C(C)=O	15

## C5H10F2OS2 (±1.9 kJ/mol)

isomer	relative enthalpy (kJ/mol)
OCCCSSCC(F)F	0
COCCSSCC(F)F	40

## C7H15ClNO2PS (±1 kJ/mol)

isomer	relative enthalpy (kJ/mol)
CP(C)[C@H]1C[C@@H](CS(N)(=O)=O)[C@@H]1Cl	0
CP(C)[C@H]1C[C@H](CS(N)(=O)=O)[C@H]1Cl	4
CP(C)[C@H]1C[C@H](CS(N)(=O)=O)[C@@H]1Cl	8
CP(C)[C@H]1C[C@@H](CS(N)(=O)=O)[C@H]1Cl	13

## C14H13NO2S (±1.2 kJ/mol)

isomer	relative enthalpy (kJ/mol)
Nc1ccc(/C(O)=C/C(=O)Cc2cccs2)cc1	0
Nc1ccc(/C(O)=C\C(=O)Cc2cccs2)cc1	57

## C9H16FN3 (±1 kJ/mol)

isomer	relative enthalpy (kJ/mol)
C[C@]1(C#CF)CCN[C@H](CN)[C@H]1N	0
C[C@]1(C#CF)CCN[C@@H](CN)[C@H]1N	1
C[C@]1(C#CF)CCN[C@H](CN)[C@@H]1N	3
C[C@]1(C#CF)CCN[C@@H](CN)[C@@H]1N	6

## C8H12O5 (±1 kJ/mol)

isomer	relative enthalpy (kJ/mol)
COCCOC(=O)/C=C\CC(=O)O	0
COCCOC(=O)/C=C/CC(=O)O	6